Computed vibrations (gas phase, harmonic):

**CC[C@@H]1C=C[C@H](c2ccccc2)C=C1, C14H16**

Frequencies (harmonic, cm-1): 22, 47, 87, 121, 128, 217, 236, 276, 291, 306, 358, 410, 439, 521, 546, 554, 586, 628, 664, 711, 727, 738, 775, 793, 847, 860, 879, 925, 927, 928, 975, 985, 988, 996, 1001, 1005, 1019, 1050, 1075, 1079, 1099, 1106, 1152, 1172, 1188, 1198, 1216, 1224, 1266, 1287, 1289, 1339, 1342, 1366, 1376, 1380, 1416, 1416, 1444, 1487, 1494, 1502, 1515, 1530, 1633, 1651, 1682, 1730, 2983, 2995, 3030, 3036, 3068, 3112, 3117, 3141, 3142, 3166, 3168, 3168, 3176, 3186, 3194, 3206
Zero-point energy: 682.5 kJ/mol
Entropy at 298.15 K (vibrations below 60 cm^-1 counted as 60): 458.6 J/(mol K)
Rotational constants (GHz): 1.492, 0.420, 0.374

**CCC1C=CCC=C1, C8H12**

Frequencies (harmonic, cm-1): 59, 100, 202, 218, 297, 370, 430, 491, 578, 580, 708, 729, 792, 850, 890, 927, 960, 972, 976, 997, 1007, 1042, 1076, 1104, 1148, 1184, 1220, 1226, 1287, 1289, 1370, 1376, 1398, 1417, 1423, 1448, 1477, 1494, 1502, 1514, 1689, 1735, 2988, 3007, 3027, 3028, 3041, 3066, 3117, 3118, 3142, 3143, 3168, 3170
Zero-point energy: 469.9 kJ/mol
Entropy at 298.15 K (vibrations below 60 cm^-1 counted as 60): 365.6 J/(mol K)
Rotational constants (GHz): 3.320, 1.683, 1.480

**CN(C)[C@@H]1C=C[C@H](B(O)O)C=C1, C8H14BNO2**

Frequencies (harmonic, cm-1): 58, 109, 112, 131, 175, 226, 252, 272, 301, 326, 388, 393, 439, 480, 507, 574, 580, 619, 619, 692, 695, 749, 827, 864, 918, 935, 981, 982, 982, 998, 1007, 1029, 1044, 1061, 1093, 1127, 1151, 1176, 1190, 1206, 1239, 1241, 1280, 1338, 1347, 1367, 1375, 1405, 1429, 1438, 1460, 1468, 1496, 1502, 1510, 1521, 1661, 1705, 2952, 2965, 2967, 3070, 3095, 3096, 3142, 3144, 3166, 3167, 3188, 3190, 3228, 3846
Zero-point energy: 581.8 kJ/mol
Entropy at 298.15 K (vibrations below 60 cm^-1 counted as 60): 438.3 J/(mol K)
Rotational constants (GHz): 1.431, 0.748, 0.674

**CN(C)[C@@H]1C=C[C@@H](B(O)O)C=C1, C8H14BNO2**

Frequencies (harmonic, cm-1): 30, 51, 86, 106, 123, 232, 249, 255, 274, 313, 382, 383, 406, 469, 493, 515, 554, 578, 613, 637, 670, 704, 758, 841, 880, 917, 928, 978, 992, 1006, 1015, 1035, 1051, 1066, 1073, 1109, 1122, 1165, 1181, 1190, 1209, 1222, 1304, 1332, 1344, 1362, 1375, 1402, 1440, 1444, 1444, 1469, 1489, 1502, 1510, 1524, 1670, 1718, 2955, 2965, 2993, 3033, 3070, 3079, 3117, 3126, 3149, 3156, 3175, 3178, 3827, 3852
Zero-point energy: 579.4 kJ/mol
Entropy at 298.15 K (vibrations below 60 cm^-1 counted as 60): 455.8 J/(mol K)
Rotational constants (GHz): 2.236, 0.488, 0.476